**Torsional energies, computed (gas phase, the rest relaxed at each angle, atoms numbered as in the SMILES, hydrogens last, ±0.004 eV)**

C=C[C@@H]([SiH3])SC#N:

C1-C2-C3-Si4 angle (degrees): relative energy (eV)
0: 0.041
60: 0.101
120: 0.000
180: 0.106
240: 0.025
300: 0.040

O[C@@H]1CSCS1:

H7-O1-C2-C3 angle (degrees): relative energy (eV)
0: 0.170
60: 0.000
120: 0.084
180: 0.091
240: 0.222
300: 0.206

Oc1ccnc(-c2ccncc2)n1:

N5-C6-C7-C8 angle (degrees): relative energy (eV)
0: 0.000
60: 0.164
120: 0.162
180: 0.000
240: 0.162
300: 0.164

CN(C)/C=C/S:

C1-N2-C4-C5 angle (degrees): relative energy (eV)
0: 0.010
60: 0.205
120: 0.085
180: 0.058
240: 0.085
300: 0.205

CN(C)CCBr:

0: 0.294
60: 0.015
120: 0.068
180: 0.019
240: 0.068
300: 0.015

CC(=O)c1cc[nH]c(=O)c1:

C1-C2-C4-C5 angle (degrees): relative energy (eV)
0: 0.083
60: 0.179
120: 0.148
180: 0.000
240: 0.148
300: 0.179